Computed interaction energies (gas phase, molecules kept rigid in the shapes that they have in contact, zero with the same shapes far apart, ±0.4 kJ/mol):

CC(C)(O)O and CO, O···H

distance (Å): energy (kJ/mol)
1.58: -14.2
1.78: -33.8
1.98: -38.2
2.18: -35.8
2.38: -30.8
2.68: -22.7
2.98: -16.0
3.48: -8.6
3.98: -4.6
4.98: -1.5
5.98: -0.6
7.98: -0.2

CC(=O)SCCl and CNC, Cl···H

2.27: -20.1
2.47: -24.9
2.67: -26.0
2.87: -25.5
3.07: -24.2
3.37: -21.9
3.67: -19.5
4.17: -15.3
4.67: -11.2
5.67: -5.1
6.67: -2.3
8.67: -0.6